Electron affinities of radicals (computed, gas phase, 298.15 K, ±0.6 kcal/mol)

radical: anion, electron affinity (kcal/mol)
COc1ccc(CC([NH])(O)C#N)cc1: COc1ccc(CC([NH-])(O)C#N)cc1, 55.4
CSC1=Cc2cccc(Cl)c2[N]1: CSc1cc2cccc(Cl)c2[n-]1, 65.3
NC(=O)[CH]C(=S)OCc1ccco1: NC(=O)[CH-]C(=S)OCc1ccco1, 67.5
COc1ccc(CC(N)([O])C#N)cc1: COc1ccc(CC(N)([O-])C#N)cc1, 72.5
[NH]C(=O)CC(=S)OCc1ccco1: [NH-]C(=O)CC(=S)OCc1ccco1, 76.9